Isomers, calculated (isolated molecules, 298.15 K)

C9H11N3OS (±1 kJ/mol):

isomer: ΔH relative to the lowest isomer listed (kJ/mol)
C[S@](=O)C[C@@](N)(C#N)c1ccncc1: 0
C[S@](=O)C[C@](N)(C#N)c1ccncc1: 4

C6H14O4S (±0.9 kJ/mol):

COCC[C@](O)(OC)[S@@](C)=O: 0
COCC[C@](O)(OC)[S@](C)=O: 1

C7H10O4 (±0.9 kJ/mol):

O=CCC(=O)C[C@H](O)[C@H]1CO1: 0
O=CCC(=O)C[C@H](O)[C@@H]1CO1: 1

C11H17N3O5 (±1.2 kJ/mol):

O[C@H](COc1ncon1)[C@H]1C[C@@H]2NCO[C@H]2CCO1: 0
O[C@H](COc1ncon1)[C@@H]1C[C@H]2NCO[C@H]2CCO1: 4
O[C@H](COc1ncon1)[C@H]1C[C@H]2NCO[C@@H]2CCO1: 10
O[C@H](COc1ncon1)[C@H]1C[C@H]2NCO[C@H]2CCO1: 11

C7H11NO2S (±2 kJ/mol):

CS[C@H]1CC(=O)N(C(C)=O)C1: 0
CC(=O)N1CC[C@H](S)CC1=O: 2
CS[C@H]1CCN(C=O)C(=O)C1: 22
CSN1C[C@H](C(C)=O)CC1=O: 72
CC(=O)[C@H]1CCN(S)C(=O)C1: 81
CSN1CC[C@H](C=O)CC1=O: 103

C7H11NO2 (±0.8 kJ/mol):

CC(=O)C[C@H]1N[C@@H]1C(C)=O: 0
CC(=O)C[C@H]1N[C@H]1C(C)=O: 3

C5H8F3NO2 (±0.9 kJ/mol):

N[C@](O)(CC(F)(F)F)[C@H]1CO1: 0
N[C@](O)(CC(F)(F)F)[C@@H]1CO1: 1

C8H18N4O3S (±1.1 kJ/mol):

NN[C@H]1CC[C@H](S(N)(=O)=O)C[C@@H](C(N)=O)C1: 0
NN[C@H]1CC[C@@H](S(N)(=O)=O)C[C@H](C(N)=O)C1: 5
NN[C@H]1CC[C@H](S(N)(=O)=O)C[C@H](C(N)=O)C1: 14
NN[C@H]1CC[C@@H](S(N)(=O)=O)C[C@@H](C(N)=O)C1: 18